# Computed reaction energies (isolated molecules, 298.15 K, machine-learned potential, ±2 kJ/mol)

reaction	type	reaction enthalpy (kJ/mol)
O=C(O)CC=CCF + ClCl (chlorine) = O=C(O)CC=CC(F)Cl + Cl (hydrogen chloride)	chlorination of a saturated carbon	-128.8
O=C(O)CC=CCF + Cl (hydrogen chloride) = O=C(O)CCC(Cl)CF	addition of hydrogen chloride to the C=C bond	-70.3
O=C(O)CC=CCF + C=CC=C (1,3-butadiene) = O=C(O)CC1CC=CCC1CF	Diels-Alder reaction with 1,3-butadiene	-169.8
O=C(O)CC=CCF + Br (hydrogen bromide) = O=C(O)CC(Br)CCF	addition of hydrogen bromide to the C=C bond	-76.8
NCc1ccccc1 (aminomethylbenzene) + O[N+](=O)[O-] (nitric acid) = NCc1cccc([N+](=O)[O-])c1 + O (water)	nitration of the aromatic ring with nitric acid	-129.4
NCc1ccccc1 (aminomethylbenzene) + O[N+](=O)[O-] (nitric acid) = NCc1ccc([N+](=O)[O-])cc1 + O (water)	nitration of the aromatic ring with nitric acid	-130.7
NCc1ccccc1 (aminomethylbenzene) + ClCl (chlorine) = NCc1ccccc1Cl + Cl (hydrogen chloride)	chlorination of the aromatic ring	-127.2
NCc1ccccc1 (aminomethylbenzene) + ClCl (chlorine) = NC(Cl)c1ccccc1 + Cl (hydrogen chloride)	chlorination of a saturated carbon	-142.5
O=CCC(=O)CBr + O (water) = O=CCC(O)(O)CBr	hydration of the carbonyl group	-37.0
O=CCC(=O)CBr + OO (hydrogen peroxide) = O=C(O)CC(=O)CBr + O (water)	oxidation of the C(=O)-H group with hydrogen peroxide	-370.2
O=CCC(=O)CBr + CO (methanol) = COC(O)CC(=O)CBr	addition of methanol to the carbonyl group	-64.2
O=CCC(=O)CBr + CN (methylamine) = CN=C(CBr)CC=O + O (water)	imine formation with methylamine	-11.0
C=CCOC(F)C=C + ClCl (chlorine) = C=CCOC(F)(Cl)C=C + Cl (hydrogen chloride)	chlorination of a saturated carbon	-131.0
C=CCOC(F)C=C + O (water) = C=CCOC(F)C(C)O	addition of water to the C=C bond	-61.6
C=CCOC(F)C=C + Br (hydrogen bromide) = C=CC(F)OCC(C)Br	addition of hydrogen bromide to the C=C bond	-83.6
C=CCOC(F)C=C + Cl (hydrogen chloride) = C=CCOC(F)CCCl	addition of hydrogen chloride to the C=C bond	-71.8